# Geometry, computed (gas phase, Å, at the energy minimum)

## C1CC[C@H]2[C@H](C1)CO[C@H]1CCCC[C@H]21, C13H22O

36
C1CC[C@H]2[C@H](C1)CO[C@H]1CCCC[C@H]21
H -1.474 0.410 -1.999
C -3.645 -0.403 -0.446
C -2.838 -1.084 0.653
C -1.621 0.960 -1.063
H 3.326 2.366 -0.846
H -3.256 1.619 0.164
H -3.584 -0.999 -1.362
H 0.806 -0.386 -1.185
C 2.858 1.387 -0.734
H -4.698 -0.361 -0.167
C -0.810 0.286 0.042
H -1.230 -1.705 -0.625
C 2.869 -0.756 0.574
H -3.668 1.464 -1.535
C -1.366 -1.115 0.298
C 1.384 -0.582 0.862
C -3.109 0.996 -0.724
H 2.988 -1.363 -0.331
H 0.824 -2.541 0.176
H 3.502 1.161 1.303
C 0.687 0.195 -0.257
C 1.365 1.548 -0.460
H -1.256 1.973 -1.233
H -3.184 -2.103 0.827
H 1.222 2.152 0.443
H -2.949 -0.538 1.594
H 0.898 2.090 -1.282
C 3.548 0.593 0.369
O -0.683 -1.767 1.355
H -0.941 0.856 0.971
C 0.695 -1.917 1.073
H 3.347 -1.305 1.389
H 1.273 -0.003 1.788
H 1.125 -2.449 1.921
H 4.605 0.455 0.133
H 2.989 0.863 -1.686

Rotational constants (GHz): 1.339, 0.478, 0.369

## C/C(=N/c1nccs1)[C@H]1C[C@H](F)[C@](Cl)(S(C)(=O)=O)[C@H](C)N1, C12H17ClFN3O2S2

38
C/C(=N/c1nccs1)[C@H]1C[C@H](F)[C@](Cl)(S(C)(=O)=O)[C@H](C)N1
H -1.109 1.710 2.048
C -0.960 -4.386 2.320
N -2.430 -2.372 -0.502
O 1.758 4.086 0.149
C -2.128 -1.210 -0.948
H -3.574 0.204 -1.622
Cl 0.578 2.408 -2.398
H -1.637 1.365 -1.328
H 0.376 0.777 1.837
H -3.695 -1.401 -2.369
H -0.675 -0.691 0.511
H 0.442 2.541 2.016
C 1.396 0.312 -0.989
C 3.163 2.139 1.146
F 1.880 -0.177 0.228
C -1.654 -3.006 0.458
S 2.364 2.854 -0.261
H 0.577 -1.610 -1.369
H -2.414 -0.271 -2.858
H 2.222 0.282 -1.699
C 0.041 -3.884 1.546
H 3.872 2.913 1.435
H 3.679 1.235 0.846
N -1.369 1.039 -0.407
H -0.880 -5.005 3.196
C -0.313 1.917 0.094
H -0.652 2.941 -0.057
O 3.325 2.824 -1.321
H 1.093 -4.057 1.707
H 2.459 1.950 1.946
H -0.024 -0.336 -2.446
C 0.965 1.765 -0.771
C -0.121 1.713 1.593
C -3.008 -0.639 -2.018
C -0.960 -0.366 -0.488
S -2.478 -3.889 1.699
N -0.353 -3.099 0.490
C 0.244 -0.574 -1.416

Rotational constants (GHz): 0.509, 0.143, 0.127

## C/C(=N/c1nccs1)[C@H]1C[C@H](F)[C@](Cl)(S(C)(=O)=O)[C@@H](C)N1, C12H17ClFN3O2S2

38
C/C(=N/c1nccs1)[C@H]1C[C@H](F)[C@](Cl)(S(C)(=O)=O)[C@@H](C)N1
H -0.371 -0.683 -1.169
H 0.445 -4.603 0.208
H 1.592 -0.599 0.183
O -0.654 3.219 2.967
C -0.952 0.941 1.618
C 0.399 0.845 0.893
H 0.248 1.362 -0.067
H 1.424 2.532 1.808
N 0.698 -0.567 0.664
H 2.469 1.338 1.024
N 2.017 -0.828 -2.057
H -1.768 3.133 -0.346
C 2.126 -0.763 -4.372
H -1.175 -3.921 0.452
H -2.979 0.253 1.377
H -1.597 -1.785 1.402
N 0.961 -2.917 -1.506
H -2.404 -1.632 -0.165
C -0.106 -3.705 0.467
H 2.333 -0.417 -5.369
C 0.229 -2.615 -0.499
S -1.507 2.668 1.960
O -2.921 2.595 2.172
C -1.216 3.577 0.474
H -1.596 4.571 0.704
C 2.422 -0.161 -3.190
H 0.150 -3.387 1.478
C 1.570 1.471 1.626
C -1.636 -1.207 0.481
Cl -0.898 0.196 3.228
F -2.233 0.906 -0.371
C -0.279 -1.214 -0.212
H 2.942 0.779 -3.088
C 1.413 -1.940 -2.382
H -0.150 3.623 0.276
S 1.326 -2.252 -4.081
H 1.718 0.977 2.584
C -2.042 0.208 0.827

Rotational constants (GHz): 0.478, 0.146, 0.133

## C/C(=N/c1nccs1)[C@H]1C[C@H](F)[C@@](Cl)(S(C)(=O)=O)[C@H](C)N1, C12H17ClFN3O2S2

38
C/C(=N/c1nccs1)[C@H]1C[C@H](F)[C@@](Cl)(S(C)(=O)=O)[C@H](C)N1
O -2.150 -0.488 -2.204
C -0.667 -1.661 1.905
H 5.453 1.564 2.966
H -0.084 -0.850 2.332
H -4.723 -1.278 -1.954
S -3.006 -0.016 -1.147
S 5.012 0.404 0.845
H 3.145 2.831 2.691
C -4.291 -1.213 -0.957
H -0.041 -2.548 1.835
O -3.598 1.282 -1.255
N 3.111 0.332 -1.035
C -0.056 1.242 -0.456
C 3.551 2.100 2.009
H 1.192 -0.025 0.734
H -0.428 1.305 -1.481
C -1.156 -1.335 0.497
H -3.866 -2.172 -0.673
C -1.233 1.242 0.497
N -0.031 -1.249 -0.429
H -5.020 -0.867 -0.236
Cl -3.276 -0.026 1.718
H 2.455 -0.380 -3.295
F -0.746 1.358 1.791
H 0.709 -0.132 -3.043
C 0.774 -0.036 -0.271
H 0.553 2.119 -0.245
H -1.765 -2.177 0.160
C 4.743 1.464 2.165
H 1.448 -1.661 -2.591
H -1.499 -1.865 2.572
H -0.405 -1.272 -1.369
H -1.897 2.087 0.324
C -2.046 -0.062 0.425
C 1.914 -0.060 -1.266
C 3.476 0.867 0.192
C 1.615 -0.584 -2.638
N 2.831 1.762 0.889

Rotational constants (GHz): 0.524, 0.145, 0.131

## N#Cc1ccc(CC(=C=O)c2ccncc2)cc1, C15H10N2O

28
N#Cc1ccc(CC(=C=O)c2ccncc2)cc1
H 1.738 -2.995 0.620
H -3.790 0.020 0.048
C 1.120 0.334 0.896
H 1.942 2.083 -0.003
C -3.110 0.217 -0.770
C -1.818 0.654 -0.499
C -0.949 0.904 -1.561
C 0.969 1.594 0.071
C 1.191 -0.717 3.075
C -2.751 0.249 -3.008
H 1.435 -0.975 -0.773
H -0.833 0.855 -3.725
H 0.320 2.292 0.606
C 1.618 -3.121 3.278
N -3.593 0.011 -1.995
C 1.377 -0.901 0.304
H -1.507 0.784 0.527
C 1.026 0.411 2.285
C 0.418 1.374 -1.317
H 1.115 -0.652 4.150
C 1.207 1.635 -2.347
H 0.819 1.364 2.754
C 1.543 -2.038 1.081
H -3.145 0.079 -4.002
O 1.902 1.868 -3.246
N 1.755 -4.068 3.931
C 1.451 -1.948 2.470
C -1.448 0.686 -2.849

Rotational constants (GHz): 0.679, 0.241, 0.204